## Conformers (calculated, isolated molecules, atoms numbered as in the SMILES, hydrogens last, ±0.1 kcal/mol)

### CN(C)COC(=N)CBr

conformer,shape,ΔE (kcal/mol)
1,C1-N2-C4-O5 -65°; N2-C4-O5-C6 -177°; C4-O5-C6-N7 0°; O5-C6-C8-Br9 -178°,0.00
2,C1-N2-C4-O5 65°; N2-C4-O5-C6 -175°; C4-O5-C6-N7 -5°; O5-C6-C8-Br9 -73°,1.10
3,C1-N2-C4-O5 -65°; N2-C4-O5-C6 -173°; C4-O5-C6-N7 -6°; O5-C6-C8-Br9 -69°,3.02
4,C1-N2-C4-O5 71°; N2-C4-O5-C6 179°; C4-O5-C6-N7 -1°; O5-C6-C8-Br9 -179°,3.05
5,C1-N2-C4-O5 -60°; N2-C4-O5-C6 -95°; C4-O5-C6-N7 -11°; O5-C6-C8-Br9 -71°,3.58

### O=[N+]([O-])[C@H]1C[C@H]2CC[C@]21COC1CCCCC1

conformer,shape,ΔE (kcal/mol)
1,O1-N2-C4-C5 -163°; C8-C9-C10-O11 -169°; C9-C10-O11-C12 -167°; C10-O11-C12-C13 -70°; O11 on C12 equatorial,0.00
2,O1-N2-C4-C5 11°; C8-C9-C10-O11 -171°; C9-C10-O11-C12 -180°; C10-O11-C12-C13 72°; O11 on C12 axial,0.02
3,O1-N2-C4-C5 15°; C8-C9-C10-O11 -170°; C9-C10-O11-C12 176°; C10-O11-C12-C13 -166°; O11 on C12 equatorial,0.10
4,O1-N2-C4-C5 -162°; C8-C9-C10-O11 -170°; C9-C10-O11-C12 -177°; C10-O11-C12-C13 -76°; O11 on C12 axial,0.24
5,O1-N2-C4-C5 13°; C8-C9-C10-O11 -54°; C9-C10-O11-C12 172°; C10-O11-C12-C13 -81°; O11 on C12 equatorial,1.25

### O=S(=O)(c1ccccn1)[C@H]1CCCO1

conformer,shape,ΔE (kcal/mol)
1,O1-S2-C4-C5 -119°; O1-S2-C10-C11 69°,0.00
2,O1-S2-C4-C5 13°; O1-S2-C10-C11 -64°,0.27
3,O1-S2-C4-C5 -118°; O1-S2-C10-C11 71°,0.32
4,O1-S2-C4-C5 141°; O1-S2-C10-C11 53°,3.06